Relaxed molecules, calculated positions (Å). Atoms in no particular order

22
C8H9F3O2
H -0.936 2.813 0.495
C 0.940 -4.001 0.364
C -0.836 0.106 -0.078
F -0.998 4.556 -1.512
H -1.411 -0.630 -0.623
C -0.493 2.537 -0.452
H 1.081 -0.015 1.036
C -0.006 3.689 -1.260
H 0.039 1.066 -1.830
F 0.942 4.376 -0.604
C -0.402 1.276 -0.864
H -0.996 1.117 1.919
H -1.893 -0.466 1.781
C 0.120 -0.493 0.910
H 1.407 -4.213 1.324
O 1.545 -1.938 -0.723
H -0.081 -4.374 0.404
C 0.937 -2.522 0.132
O 0.150 -1.894 1.041
F 0.510 3.325 -2.435
C -1.111 0.175 1.405
H 1.492 -4.488 -0.431

Bonds of each atom but hydrogen, with their lengths:
C2: H15 1.088, H17 1.088, C18 1.497, H22 1.083
C3: H5 1.081, C11 1.475, C14 1.500, C21 1.510
F4: C8 1.341
C6: H1 1.081, C8 1.489, C11 1.330
C8: F4 1.341, C6 1.489, F10 1.342, F20 1.334
F10: C8 1.342
C11: C3 1.475, C6 1.330, H9 1.082
C14: C3 1.500, H7 1.081, O19 1.407, C21 1.485
O16: C18 1.201
C18: C2 1.497, O16 1.201, O19 1.356
O19: C14 1.407, C18 1.356
F20: C8 1.334
C21: C3 1.510, H12 1.079, H13 1.079, C14 1.485

Double bonds: C6=C11, O16=C18

SMILES: CC(=O)O[C@@H]1C[C@H]1/C=C/C(F)(F)F

Atoms in the order of the SMILES: C2, C18, O16, O19, C14, C21, C3, C11, C6, C8, F20, F10, F4

---

20
C9H10O
C -2.946 1.385 -0.819
C -0.811 0.307 -1.612
C -1.127 0.614 0.743
O 2.870 -1.485 -0.803
H 3.704 -1.712 1.520
H -3.725 0.622 -0.824
C 2.728 -1.239 1.552
C -1.603 0.766 -0.557
H 0.447 -0.085 2.008
H 1.034 -0.643 -2.189
C 0.888 -0.442 -0.069
C 0.417 -0.289 -1.375
H -1.162 0.425 -2.629
C 2.216 -1.088 0.142
H -2.965 1.884 -1.786
H 2.805 -0.267 2.040
H 2.045 -1.850 2.143
H -3.199 2.112 -0.049
C 0.103 0.016 0.988
H -1.723 0.971 1.573

Bonds of each atom but hydrogen, with their lengths:
C1: H6 1.090, C8 1.502, H15 1.088, H18 1.089
C2: C8 1.397, C12 1.385, H13 1.082
C3: C8 1.393, C19 1.389, H20 1.082
O4: C14 1.216
C7: H5 1.085, C14 1.508, H16 1.090, H17 1.090
C8: C1 1.502, C2 1.397, C3 1.393
C11: C12 1.397, C14 1.492, C19 1.394
C12: C2 1.385, H10 1.081, C11 1.397
C14: O4 1.216, C7 1.508, C11 1.492
C19: C3 1.389, H9 1.081, C11 1.394

Double bond: O4=C14
Aromatic bonds: C2:C8, C2:C12, C3:C8, C3:C19, C11:C12, C11:C19

SMILES: CC(=O)c1ccc(C)cc1

Atoms in the order of the SMILES: C7, C14, O4, C11, C12, C2, C8, C1, C3, C19

---

27
C8H15NO3
H 1.564 1.188 1.633
H -0.104 -3.964 0.038
N -0.384 0.555 1.164
H 0.202 -4.179 -1.705
O 0.283 -1.383 -0.016
O 1.569 3.039 -0.490
C -1.533 -0.073 1.795
C -0.119 0.024 -0.125
H -1.360 2.543 -0.700
H 0.446 1.098 2.985
C 0.758 0.603 2.068
H 1.948 0.579 -0.415
H 1.492 -3.617 -0.611
C -0.589 2.727 -1.449
H 0.991 0.394 -1.893
C 0.978 0.768 -0.868
C 0.017 -2.157 -1.081
H -1.815 0.500 2.675
H -1.043 0.036 -0.701
H -2.373 -0.076 1.101
H -1.332 -1.107 2.102
C 0.731 2.262 -0.894
H -0.543 3.790 -1.660
H -0.856 2.169 -2.346
O -0.485 -1.747 -2.098
H 1.132 -0.395 2.322
C 0.427 -3.579 -0.830

Bonds of each atom but hydrogen, with their lengths:
N3: C7 1.454, C8 1.419, C11 1.457
O5: C8 1.467, C17 1.343
O6: C22 1.212
C7: N3 1.454, H18 1.087, H20 1.090, H21 1.097
C8: N3 1.419, O5 1.467, C16 1.520, H19 1.089
C11: H1 1.087, N3 1.457, H10 1.088, H26 1.096
C14: H9 1.091, C22 1.506, H23 1.085, H24 1.090
C16: C8 1.520, H12 1.087, H15 1.091, C22 1.515
C17: O5 1.343, O25 1.206, C27 1.501
C22: O6 1.212, C14 1.506, C16 1.515
O25: C17 1.206
C27: H2 1.088, H4 1.085, H13 1.088, C17 1.501

Double bonds: O6=C22, C17=O25

SMILES: CC(=O)C[C@@H](OC(C)=O)N(C)C

Atoms in the order of the SMILES: C14, C22, O6, C16, C8, O5, C17, C27, O25, N3, C11, C7

---

14
C3H4N4O3
H -0.827 -1.820 -0.245
C -0.168 -1.255 -0.896
H 1.536 -1.122 0.365
N 0.471 2.124 2.272
O -0.865 0.814 -1.742
N -1.079 -0.387 -1.714
C 0.176 0.385 0.941
N 1.011 1.445 1.366
H 0.299 -1.929 -1.609
C 0.840 -0.441 -0.130
O -0.914 0.151 1.398
O -1.973 -0.962 -2.308
H 1.423 0.206 -0.779
N 0.069 2.790 3.080

Bonds of each atom but hydrogen, with their lengths:
C2: H1 1.085, N6 1.501, H9 1.087, C10 1.505
N4: N8 1.254, N14 1.122
O5: N6 1.220
N6: C2 1.501, O5 1.220, O12 1.218
C7: N8 1.415, C10 1.507, O11 1.205
N8: N4 1.254, C7 1.415
C10: C2 1.505, H3 1.092, C7 1.507, H13 1.086
O11: C7 1.205
O12: N6 1.218
N14: N4 1.122

Double bonds: N4=N8, N4=N14, O5=N6, C7=O11

SMILES: [N-]=[N+]=NC(=O)CC[N+](=O)[O-]

Atoms in the order of the SMILES: N14, N4, N8, C7, O11, C10, C2, N6, O5, O12

---

13
C3H5BrO2S2
S 0.143 0.166 1.783
O 0.311 2.449 -0.714
H 2.074 -0.028 0.365
C -1.254 -1.872 0.030
C 0.659 1.151 -0.712
H 1.842 1.624 1.014
H -0.183 2.603 -1.529
O 0.402 0.399 -1.617
C 1.357 0.764 0.560
H -1.355 -2.924 -0.223
S -0.043 -1.805 1.353
H -0.932 -1.294 -0.827
Br -3.019 -1.232 0.519

Bonds of each atom but hydrogen, with their lengths:
S1: C9 1.824, S11 2.026
O2: C5 1.344, H7 0.965
C4: H10 1.087, S11 1.795, H12 1.083, Br13 1.940
C5: O2 1.344, O8 1.204, C9 1.502
O8: C5 1.204
C9: S1 1.824, H3 1.086, C5 1.502, H6 1.087
S11: S1 2.026, C4 1.795
Br13: C4 1.940

Double bond: C5=O8

SMILES: O=C(O)CSSCBr

Atoms in the order of the SMILES: O8, C5, O2, C9, S1, S11, C4, Br13

---

26
C10H9ClF3NO2
H 1.860 0.622 -1.399
H -1.010 -1.154 0.596
N -0.198 -1.271 0.015
C 0.965 -1.642 2.121
Cl -0.118 4.865 -2.652
H -1.211 -1.465 -1.781
C 1.002 2.509 -1.952
C -1.407 1.131 -2.108
H 1.359 -2.630 2.351
O -0.377 -1.513 2.610
F 0.196 -0.824 4.645
C -0.520 -1.696 3.932
F -1.795 -1.541 4.233
C -1.377 2.492 -2.390
C 0.990 -1.461 0.618
H 1.931 3.056 -1.899
C 0.957 1.149 -1.677
C -0.248 0.448 -1.750
H 1.602 -0.881 2.565
H -2.275 3.024 -2.669
F -0.138 -2.917 4.317
C -0.287 -1.020 -1.415
H 0.552 -1.537 -1.875
O 2.063 -1.508 0.042
H -2.346 0.597 -2.173
C -0.170 3.168 -2.307

Bonds of each atom but hydrogen, with their lengths:
N3: H2 1.005, C15 1.346, C22 1.455
C4: H9 1.088, O10 1.434, C15 1.514, H19 1.087
Cl5: C26 1.732
C7: H16 1.079, C17 1.388, C26 1.391
C8: C14 1.390, C18 1.392, H25 1.082
O10: C4 1.434, C12 1.342
F11: C12 1.335
C12: O10 1.342, F11 1.335, F13 1.319, F21 1.336
F13: C12 1.319
C14: C8 1.390, H20 1.080, C26 1.386
C15: N3 1.346, C4 1.514, O24 1.219
C17: H1 1.082, C7 1.388, C18 1.396
C18: C8 1.392, C17 1.396, C22 1.506
F21: C12 1.336
C22: N3 1.455, H6 1.089, C18 1.506, H23 1.088
O24: C15 1.219
C26: Cl5 1.732, C7 1.391, C14 1.386

Double bond: C15=O24
Aromatic bonds: C7:C17, C7:C26, C8:C14, C8:C18, C14:C26, C17:C18

SMILES: O=C(COC(F)(F)F)NCc1ccc(Cl)cc1

Atoms in the order of the SMILES: O24, C15, C4, O10, C12, F13, F21, F11, N3, C22, C18, C8, C14, C26, Cl5, C7, C17